Conformers (computed, isolated molecules, atoms numbered as in the SMILES, hydrogens last, ±0.004 eV)

**N#CN1C[C@](OC(F)(F)F)(C(=O)O)CC[C@H]2CC[C@H](CN)[C@H]21**

| conformer | shape | energy above the lowest (eV) |
| --- | --- | --- |
| 1 | C4-C5-O6-C7 179°; C5-O6-C7-F8 158°; C4-C5-C11-O12 -102°; C5-C11-O13-H25 -178°; C18-C19-C20-N21 -176° | 0.000 |
| 2 | C4-C5-O6-C7 173°; C5-O6-C7-F8 -83°; C4-C5-C11-O12 -104°; C5-C11-O13-H25 -177°; C18-C19-C20-N21 -64° | 0.109 |
| 3 | C4-C5-O6-C7 -55°; C5-O6-C7-F8 -39°; C4-C5-C11-O12 -16°; C5-C11-O13-H25 178°; C18-C19-C20-N21 -63° | 0.118 |
| 4 | C4-C5-O6-C7 -57°; C5-O6-C7-F8 -33°; C4-C5-C11-O12 -21°; C5-C11-O13-H25 178°; C18-C19-C20-N21 -57° | 0.128 |
| 5 | C4-C5-O6-C7 176°; C5-O6-C7-F8 161°; C4-C5-C11-O12 -110°; C5-C11-O13-H25 -178°; C18-C19-C20-N21 64° | 0.185 |

**N#CN1CC[C@H](/C=N/O)C1**

| conformer | shape | energy above the lowest (eV) |
| --- | --- | --- |
| 1 | C5-C6-C7-N8 -110°; C7-N8-O9-H17 -180° | 0.000 |
| 2 | C5-C6-C7-N8 124°; C7-N8-O9-H17 -180° | 0.000 |
| 3 | C5-C6-C7-N8 4°; C7-N8-O9-H17 179° | 0.017 |
| 4 | C5-C6-C7-N8 -120°; C7-N8-O9-H17 180° | 0.017 |
| 5 | C5-C6-C7-N8 1°; C7-N8-O9-H17 -180° | 0.028 |

**N#CN1CC[C@H](/C=N\O)C1**

| conformer | shape | energy above the lowest (eV) |
| --- | --- | --- |
| 1 | C5-C6-C7-N8 78°; C7-N8-O9-H17 178° | 0.000 |
| 2 | C5-C6-C7-N8 169°; C7-N8-O9-H17 -179° | 0.010 |
| 3 | C5-C6-C7-N8 79°; C7-N8-O9-H17 178° | 0.013 |
| 4 | C5-C6-C7-N8 109°; C7-N8-O9-H17 179° | 0.017 |

**N#CN1CC[C@](N)(NC(=O)N[C@H]2CCCNC2)C1**

| conformer | shape | energy above the lowest (eV) |
| --- | --- | --- |
| 1 | C5-C6-N7-H23 175°; C5-C6-N8-C9 -179°; C6-N8-C9-O10 12°; N8-C9-N11-C12 -170°; C9-N11-C12-C13 69°; N11 on C12 axial | 0.000 |
| 2 | C5-C6-N7-H23 73°; C5-C6-N8-C9 -62°; C6-N8-C9-O10 13°; N8-C9-N11-C12 -169°; C9-N11-C12-C13 71°; N11 on C12 axial | 0.030 |
| 3 | C5-C6-N7-H23 63°; C5-C6-N8-C9 70°; C6-N8-C9-O10 -15°; N8-C9-N11-C12 -177°; C9-N11-C12-C13 81°; N11 on C12 axial | 0.042 |
| 4 | C5-C6-N7-H23 62°; C5-C6-N8-C9 78°; C6-N8-C9-O10 145°; N8-C9-N11-C12 159°; C9-N11-C12-C13 168°; N11 on C12 axial | 0.224 |

**N#CN1CC[C@](N)(NC(=O)N[C@@H]2CCCNC2)C1**

| conformer | shape | energy above the lowest (eV) |
| --- | --- | --- |
| 1 | C5-C6-N7-H23 -175°; C5-C6-N8-C9 -167°; C6-N8-C9-O10 -28°; N8-C9-N11-C12 -175°; C9-N11-C12-C13 -102°; N11 on C12 equatorial; hydrogen bond N7-H···O10 2.19 Å | 0.000 |
| 2 | C5-C6-N7-H23 173°; C5-C6-N8-C9 53°; C6-N8-C9-O10 -156°; N8-C9-N11-C12 171°; C9-N11-C12-C13 -77°; N11 on C12 axial; hydrogen bond N11-H···N7 2.12 Å | 0.004 |
| 3 | C5-C6-N7-H23 64°; C5-C6-N8-C9 -164°; C6-N8-C9-O10 153°; N8-C9-N11-C12 -178°; C9-N11-C12-C13 -80°; N11 on C12 axial; hydrogen bond N11-H···N7 2.12 Å | 0.006 |
| 4 | C5-C6-N7-H23 -61°; C5-C6-N8-C9 -52°; C6-N8-C9-O10 -12°; N8-C9-N11-C12 168°; C9-N11-C12-C13 -69°; N11 on C12 axial | 0.008 |
| 5 | C5-C6-N7-H23 -69°; C5-C6-N8-C9 70°; C6-N8-C9-O10 -11°; N8-C9-N11-C12 169°; C9-N11-C12-C13 -74°; N11 on C12 axial | 0.096 |

**N#CN1CCC(NC(=O)Nc2nnns2)CC1**

| conformer | shape | energy above the lowest (eV) |
| --- | --- | --- |
| 1 | C5-C6-N7-C8 -76°; C6-N7-C8-O9 0°; N7-C8-N10-C11 0°; C8-N10-C11-N12 -1°; hydrogen bond N7-H···N12 1.93 Å | 0.000 |
| 2 | C5-C6-N7-C8 -77°; C6-N7-C8-O9 9°; N7-C8-N10-C11 -178°; C8-N10-C11-N12 178° | 0.055 |
| 3 | C5-C6-N7-C8 -75°; C6-N7-C8-O9 4°; N7-C8-N10-C11 -24°; C8-N10-C11-N12 -177° | 0.223 |
| 4 | C5-C6-N7-C8 160°; C6-N7-C8-O9 1°; N7-C8-N10-C11 0°; C8-N10-C11-N12 -2°; hydrogen bond N7-H···N12 1.95 Å | 0.236 |
| 5 | C5-C6-N7-C8 -69°; C6-N7-C8-O9 -1°; N7-C8-N10-C11 -1°; C8-N10-C11-N12 0°; hydrogen bond N7-H···N12 1.94 Å | 0.263 |